## Electron affinities of radicals, computed (isolated molecules, 298.15 K, from a machine-learned potential, ±0.4 kcal/mol)

radical: anion | electron affinity (kcal/mol)
CC#C[CH]C(=O)F: CC#C[CH-]C(=O)F | 51.8
CC#C[CH]C(=O)OC(C)=O: CC#C[CH-]C(=O)OC(C)=O | 56.6
[CH2]C(=O)OC(=O)CC#CC: [CH2-]C(=O)OC(=O)CC#CC | 60.1
CC#C[CH]C(=O)[SiH3]: CC#C[CH-]C(=O)[SiH3] | 51.1
[CH2]C(=O)B(O)O: [CH2-]C(=O)B(O)O | 52.6
CC(=O)B([O])O: CC(=O)B([O-])O | 71.2